Computed reaction thermochemistry (gas phase, 298.15 K, machine-learned potential, ±0.7 kcal/mol):

{"reaction": "CC(=O)CC(=N)OCCc1ccccc1 + nitric acid, O[N+](=O)[O-] = CC(=O)CC(=N)OCCc1cccc([N+](=O)[O-])c1 + water, O", "type": "nitration of the aromatic ring with nitric acid", "delta_h_kcal_per_mol": -30.9}
{"reaction": "CC(C)(C)C1COC(O)C1 = CC(C)(C)C1COC(=O)C1 + hydrogen, [H][H]", "type": "loss of hydrogen from the alcohol", "delta_h_kcal_per_mol": 3.5}
{"reaction": "COC(O)(CCC#N)Oc1ccccc1 + chlorine, ClCl = COC(O)(CCC#N)Oc1cccc(Cl)c1 + hydrogen chloride, Cl", "type": "chlorination of the aromatic ring", "delta_h_kcal_per_mol": -29.0}
{"reaction": "CC(C)CC(=O)OCC1CC1 + water, O = CC(C)CC(=O)O + hydroxymethylcyclopropane, OCC1CC1", "type": "hydrolysis of the C(=O)-O bond", "delta_h_kcal_per_mol": 4.1}
{"reaction": "CP(C)CC(=O)S + methane, C = CCP(C)C + O=CS", "type": "exchange of groups with methane", "delta_h_kcal_per_mol": 11.8}
{"reaction": "CC(=O)Oc1nc2ccc(O)cc2[nH]1 + methane, C = ethane, CC + O=COc1nc2ccc(O)cc2[nH]1", "type": "exchange of groups with methane", "delta_h_kcal_per_mol": 11.0}
{"reaction": "O=C(O)CC1=NCCO1 + hydrogen, [H][H] = O=C(O)CC1NCCO1", "type": "hydrogenation of the C=N bond", "delta_h_kcal_per_mol": -10.8}
{"reaction": "C=Cc1cccc(C(=O)CBr)c1 + water, O = CC(O)c1cccc(C(=O)CBr)c1", "type": "addition of water to the C=C bond", "delta_h_kcal_per_mol": -10.0}